**Bond dissociation enthalpy by substituent, calculated (gas phase, 298.15 K, ±2 kJ/mol)**

{"substituent": "hydroxymethyl", "molecule": "OCCOCCc1ccccc1", "product": "OCCO[CH]Cc1ccccc1 + [H]", "bond_dissociation_enthalpy_kj_per_mol": 395}
{"substituent": "carboxymethyl", "molecule": "O=C(O)CCOCCc1ccccc1", "product": "O=C(O)CCO[CH]Cc1ccccc1 + [H]", "bond_dissociation_enthalpy_kj_per_mol": 396}
{"substituent": "vinyl", "molecule": "C=CCOCCc1ccccc1", "product": "C=CCO[CH]Cc1ccccc1 + [H]", "bond_dissociation_enthalpy_kj_per_mol": 397}
{"substituent": "ethyl", "molecule": "CCCOCCc1ccccc1", "product": "CCCO[CH]Cc1ccccc1 + [H]", "bond_dissociation_enthalpy_kj_per_mol": 398}
{"substituent": "dimethylamino", "molecule": "CN(C)COCCc1ccccc1", "product": "CN(C)CO[CH]Cc1ccccc1 + [H]", "bond_dissociation_enthalpy_kj_per_mol": 398}
{"substituent": "tert-butyl", "molecule": "CC(C)(C)COCCc1ccccc1", "product": "CC(C)(C)CO[CH]Cc1ccccc1 + [H]", "bond_dissociation_enthalpy_kj_per_mol": 398}
{"substituent": "amino", "molecule": "NCOCCc1ccccc1", "product": "NCO[CH]Cc1ccccc1 + [H]", "bond_dissociation_enthalpy_kj_per_mol": 398}
{"substituent": "isopropyl", "molecule": "CC(C)COCCc1ccccc1", "product": "CC(C)CO[CH]Cc1ccccc1 + [H]", "bond_dissociation_enthalpy_kj_per_mol": 398}
{"substituent": "aminomethyl", "molecule": "NCCOCCc1ccccc1", "product": "NCCO[CH]Cc1ccccc1 + [H]", "bond_dissociation_enthalpy_kj_per_mol": 398}
{"substituent": "acetamido", "molecule": "CC(=O)NCOCCc1ccccc1", "product": "CC(=O)NCO[CH]Cc1ccccc1 + [H]", "bond_dissociation_enthalpy_kj_per_mol": 398}
{"substituent": "methyl", "molecule": "CCOCCc1ccccc1", "product": "CCO[CH]Cc1ccccc1 + [H]", "bond_dissociation_enthalpy_kj_per_mol": 398}
{"substituent": "4-methylphenyl", "molecule": "Cc1ccc(COCCc2ccccc2)cc1", "product": "Cc1ccc(CO[CH]Cc2ccccc2)cc1 + [H]", "bond_dissociation_enthalpy_kj_per_mol": 398}
{"substituent": "H", "molecule": "COCCc1ccccc1", "product": "CO[CH]Cc1ccccc1 + [H]", "bond_dissociation_enthalpy_kj_per_mol": 399}
{"substituent": "methylthio", "molecule": "CSCOCCc1ccccc1", "product": "CSCO[CH]Cc1ccccc1 + [H]", "bond_dissociation_enthalpy_kj_per_mol": 399}
{"substituent": "acetyl", "molecule": "CC(=O)COCCc1ccccc1", "product": "CC(=O)CO[CH]Cc1ccccc1 + [H]", "bond_dissociation_enthalpy_kj_per_mol": 399}
{"substituent": "cyclopropyl", "molecule": "c1ccc(CCOCC2CC2)cc1", "product": "[CH](Cc1ccccc1)OCC1CC1 + [H]", "bond_dissociation_enthalpy_kj_per_mol": 399}
{"substituent": "benzyl", "molecule": "c1ccc(CCOCCc2ccccc2)cc1", "product": "[CH](Cc1ccccc1)OCCc1ccccc1 + [H]", "bond_dissociation_enthalpy_kj_per_mol": 399}
{"substituent": "carbamoyl", "molecule": "NC(=O)COCCc1ccccc1", "product": "NC(=O)CO[CH]Cc1ccccc1 + [H]", "bond_dissociation_enthalpy_kj_per_mol": 400}
{"substituent": "methoxy", "molecule": "COCOCCc1ccccc1", "product": "COCO[CH]Cc1ccccc1 + [H]", "bond_dissociation_enthalpy_kj_per_mol": 401}
{"substituent": "hydroxy", "molecule": "OCOCCc1ccccc1", "product": "OCO[CH]Cc1ccccc1 + [H]", "bond_dissociation_enthalpy_kj_per_mol": 401}
{"substituent": "formyl", "molecule": "O=CCOCCc1ccccc1", "product": "O=CCO[CH]Cc1ccccc1 + [H]", "bond_dissociation_enthalpy_kj_per_mol": 401}
{"substituent": "mercapto", "molecule": "SCOCCc1ccccc1", "product": "SCO[CH]Cc1ccccc1 + [H]", "bond_dissociation_enthalpy_kj_per_mol": 402}
{"substituent": "phenyl", "molecule": "c1ccc(CCOCc2ccccc2)cc1", "product": "[CH](Cc1ccccc1)OCc1ccccc1 + [H]", "bond_dissociation_enthalpy_kj_per_mol": 402}
{"substituent": "acetoxy", "molecule": "CC(=O)OCOCCc1ccccc1", "product": "CC(=O)OCO[CH]Cc1ccccc1 + [H]", "bond_dissociation_enthalpy_kj_per_mol": 402}
{"substituent": "ethynyl", "molecule": "C#CCOCCc1ccccc1", "product": "C#CCO[CH]Cc1ccccc1 + [H]", "bond_dissociation_enthalpy_kj_per_mol": 402}
{"substituent": "methoxycarbonyl", "molecule": "COC(=O)COCCc1ccccc1", "product": "COC(=O)CO[CH]Cc1ccccc1 + [H]", "bond_dissociation_enthalpy_kj_per_mol": 403}
{"substituent": "carboxy", "molecule": "O=C(O)COCCc1ccccc1", "product": "O=C(O)CO[CH]Cc1ccccc1 + [H]", "bond_dissociation_enthalpy_kj_per_mol": 403}
{"substituent": "trifluoromethyl", "molecule": "FC(F)(F)COCCc1ccccc1", "product": "FC(F)(F)CO[CH]Cc1ccccc1 + [H]", "bond_dissociation_enthalpy_kj_per_mol": 404}
{"substituent": "cyano", "molecule": "N#CCOCCc1ccccc1", "product": "N#CCO[CH]Cc1ccccc1 + [H]", "bond_dissociation_enthalpy_kj_per_mol": 406}
{"substituent": "fluoro", "molecule": "FCOCCc1ccccc1", "product": "FCO[CH]Cc1ccccc1 + [H]", "bond_dissociation_enthalpy_kj_per_mol": 406}
{"substituent": "chloro", "molecule": "ClCOCCc1ccccc1", "product": "ClCO[CH]Cc1ccccc1 + [H]", "bond_dissociation_enthalpy_kj_per_mol": 407}
{"substituent": "bromo", "molecule": "BrCOCCc1ccccc1", "product": "BrCO[CH]Cc1ccccc1 + [H]", "bond_dissociation_enthalpy_kj_per_mol": 407}
{"substituent": "methylsulfonyl", "molecule": "CS(=O)(=O)COCCc1ccccc1", "product": "CS(=O)(=O)CO[CH]Cc1ccccc1 + [H]", "bond_dissociation_enthalpy_kj_per_mol": 407}
{"substituent": "nitro", "molecule": "O=[N+]([O-])COCCc1ccccc1", "product": "O=[N+]([O-])CO[CH]Cc1ccccc1 + [H]", "bond_dissociation_enthalpy_kj_per_mol": 411}